A distorted molecule, calculated forces (eV/Å, ±0.009) and positions (Å). Atoms in the order of the SMILES, hydrogens last

# O=C(O)[C@@H]1C[C@@H]1/C=C/[C@H]1CO1

Energy above the relaxed shape: 1.575 eV

atom Fx Fy Fz x y z
O1 -2.717 1.566 -2.232 -1.713 -1.739 -0.706
C2 2.018 0.316 3.162 -0.879 -2.272 -0.093
O3 0.960 -1.467 -0.538 -0.247 -3.358 -0.473
C4 1.618 -2.976 -2.072 -0.416 -1.788 1.276
C5 2.116 -1.053 7.385 -1.271 -0.887 1.965
C6 2.804 1.982 -1.689 -0.021 -0.352 1.514
C7 -4.365 -1.941 -1.536 0.002 0.642 0.397
C8 0.545 1.415 -2.484 0.935 1.498 0.160
C9 1.137 1.071 4.022 0.922 2.428 -1.034
C10 -0.525 -5.470 -0.185 1.026 2.059 -2.388
O11 -2.175 0.941 -0.631 -0.203 2.375 -1.807
H12 -0.070 0.209 0.245 -0.559 -3.623 -1.352
H13 -0.747 0.507 -0.162 0.233 -2.519 1.791
H14 -0.280 0.065 -1.925 -1.290 -1.023 3.113
H15 -4.202 1.538 -2.271 -2.134 -0.599 1.616
H16 -1.497 -0.141 -0.236 0.911 -0.253 2.141
H17 1.885 -0.315 2.003 -0.905 0.669 -0.384
H18 2.255 0.335 1.507 1.772 1.487 0.743
H19 -0.299 -0.353 -0.298 1.278 3.436 -0.751
H20 0.341 1.440 0.267 1.059 0.945 -2.618
H21 1.197 2.329 -2.330 1.362 2.642 -3.131